Calculated positions (Å) and forces (meV/Å, ±9), one bond to hydrogen stretched or pressed. Atoms in the order of the SMILES, hydrogens last

| molecule | bond | relaxed length (Å) | length (Å) | force on H, away from its neighbour (meV/Å) | energy above the relaxed shape (meV) |
| --- | --- | --- | --- | --- | --- |
| O/C=C\C=C/Cc1ccccc1 | C8–H20 | 1.084 | 0.954 | 6607 | 377 |
| Cc1ccc([SiH2]OC[SiH3])cc1 | C1–H13 | 1.088 | 1.306 | -3966 | 528 |
| CC/C=C\[C@@H]1C[C@H]1Cl | C6–H18 | 1.079 | 1.186 | -2777 | 164 |
| CS(=O)(=O)CNC(=O)CN[N+](=O)[O-] | C1–H14 | 1.088 | 1.198 | -2711 | 163 |

O/C=C\C=C/Cc1ccccc1

{"atoms": ["O", "C", "C", "C", "C", "C", "C", "C", "C", "C", "C", "C", "H", "H", "H", "H", "H", "H", "H", "H", "H", "H", "H", "H"],
 "positions": [[0.903, 0.522, 4.736], [1.225, -0.363, 3.759], [0.569, -0.572, 2.607], [-0.624, 0.14, 2.189], [-1.302, -0.045, 1.044], [-0.957, -1.022, -0.04], [-0.409, -0.335, -1.27], [0.723, 0.477, -1.171], [1.249, 1.101, -2.294], [0.645, 0.928, -3.536], [-0.484, 0.127, -3.645], [-1.006, -0.501, -2.516], [0.105, 0.995, 4.487], [2.115, -0.918, 4.015], [0.988, -1.325, 1.957], [-1.01, 0.909, 2.851], [-2.16, 0.587, 0.853], [-0.233, -1.753, 0.32], [-1.853, -1.58, -0.32], [1.132, 0.607, -0.319], [2.128, 1.724, -2.201], [1.052, 1.416, -4.411], [-0.961, -0.01, -4.605], [-1.885, -1.125, -2.606]],
 "forces": [[3.0, -1.0, -4.0], [-10.0, -17.0, -21.0], [3.0, 18.0, 28.0], [8.0, -4.0, 2.0], [37.0, -30.0, -7.0], [-17.0, 7.0, 11.0], [8.0, 12.0, -133.0], [-2765.0, -882.0, -5666.0], [-66.0, -31.0, -71.0], [8.0, 9.0, -38.0], [8.0, -5.0, 33.0], [-6.0, 8.0, -23.0], [-3.0, 3.0, 1.0], [-3.0, 6.0, 2.0], [5.0, -7.0, -8.0], [1.0, 4.0, 4.0], [-25.0, 17.0, -6.0], [-8.0, 0.0, 4.0], [12.0, 5.0, 4.0], [2841.0, 903.0, 5896.0], [-2.0, 0.0, 3.0], [-4.0, -1.0, -9.0], [-4.0, 0.0, 1.0], [-20.0, -17.0, -7.0]]}

Cc1ccc([SiH2]OC[SiH3])cc1

{"atoms": ["C", "C", "C", "C", "C", "Si", "O", "C", "Si", "C", "C", "H", "H", "H", "H", "H", "H", "H", "H", "H", "H", "H", "H", "H", "H"],
 "positions": [[0.284, -3.984, 1.329], [-0.138, -2.58, 0.998], [0.444, -1.489, 1.644], [0.033, -0.193, 1.363], [-0.974, 0.06, 0.421], [-1.516, 1.793, 0.042], [-0.25, 2.723, -0.439], [0.491, 2.377, -1.614], [2.016, 3.477, -1.677], [-1.547, -1.039, -0.226], [-1.137, -2.337, 0.059], [1.326, -4.019, 1.641], [0.135, -4.774, 0.3], [-0.32, -4.385, 2.144], [1.228, -1.658, 2.372], [0.506, 0.634, 1.881], [-2.537, 1.711, -1.027], [-2.052, 2.48, 1.228], [-0.128, 2.519, -2.505], [0.786, 1.321, -1.589], [1.607, 4.891, -1.64], [2.755, 3.208, -2.929], [2.886, 3.182, -0.524], [-2.322, -0.881, -0.966], [-1.598, -3.171, -0.457]],
 "forces": [[-409.0, -1971.0, -2690.0], [-50.0, -182.0, -185.0], [76.0, -20.0, 52.0], [-10.0, 21.0, 8.0], [6.0, 5.0, 16.0], [4.0, 25.0, -6.0], [-12.0, 4.0, 16.0], [32.0, -20.0, 7.0], [-3.0, -29.0, -17.0], [-24.0, -9.0, -10.0], [-64.0, 6.0, -26.0], [13.0, -108.0, -150.0], [461.0, 2375.0, 3143.0], [-43.0, -131.0, -154.0], [-10.0, 9.0, -15.0], [-3.0, -24.0, -12.0], [-3.0, -4.0, 1.0], [2.0, -7.0, 4.0], [-6.0, -4.0, -12.0], [-10.0, 23.0, -6.0], [-2.0, 18.0, -7.0], [-5.0, -1.0, 16.0], [1.0, 5.0, 7.0], [12.0, -2.0, 8.0], [41.0, 22.0, 13.0]]}

CC/C=C\[C@@H]1C[C@H]1Cl

{"atoms": ["C", "C", "C", "C", "C", "C", "C", "Cl", "H", "H", "H", "H", "H", "H", "H", "H", "H", "H", "H"],
 "positions": [[-0.364, 0.862, 2.368], [-0.32, -0.46, 1.604], [0.993, -0.663, 0.916], [1.181, -0.772, -0.403], [0.099, -0.704, -1.422], [0.244, 0.211, -2.616], [-0.732, 0.535, -1.534], [-2.45, 0.394, -1.856], [0.444, 0.915, 3.098], [-0.249, 1.706, 1.688], [-1.307, 0.979, 2.898], [-1.137, -0.505, 0.885], [-0.474, -1.281, 2.309], [1.865, -0.715, 1.56], [2.187, -0.927, -0.776], [-0.436, -1.623, -1.623], [1.13, 0.826, -2.677], [-0.203, -0.167, -3.647], [-0.516, 1.354, -0.866]],
 "forces": [[32.0, -2.0, -12.0], [4.0, 15.0, 20.0], [5.0, -3.0, -14.0], [10.0, 14.0, -3.0], [-12.0, -45.0, -17.0], [-1003.0, -869.0, -2231.0], [-46.0, 1.0, -47.0], [-1.0, -6.0, 11.0], [-3.0, 1.0, 7.0], [-8.0, 1.0, -2.0], [-13.0, -2.0, 4.0], [-15.0, -3.0, -8.0], [-7.0, -5.0, 1.0], [3.0, -7.0, 3.0], [4.0, -1.0, -4.0], [-4.0, 1.0, 6.0], [-14.0, -22.0, -90.0], [1067.0, 922.0, 2393.0], [-1.0, 11.0, -16.0]]}

CS(=O)(=O)CNC(=O)CN[N+](=O)[O-]

{"atoms": ["C", "S", "O", "O", "C", "N", "C", "O", "C", "N", "N", "O", "O", "H", "H", "H", "H", "H", "H", "H", "H", "H"],
 "positions": [[-2.108, 0.172, -0.991], [-1.258, 1.551, -1.681], [-1.701, 1.755, -3.027], [-1.29, 2.629, -0.732], [0.453, 1.02, -1.77], [1.018, 0.869, -0.461], [1.163, -0.361, 0.095], [0.952, -1.401, -0.498], [1.67, -0.368, 1.531], [1.248, -1.556, 2.237], [-0.131, -1.734, 2.268], [-0.523, -2.86, 2.485], [-0.817, -0.733, 2.124], [-3.256, 0.507, -0.927], [-1.995, -0.682, -1.653], [-1.722, -0.039, 0.003], [0.509, 0.075, -2.303], [0.946, 1.807, -2.339], [0.992, 1.675, 0.143], [2.759, -0.387, 1.521], [1.345, 0.514, 2.078], [1.642, -2.423, 1.9]],
 "forces": [[-2352.0, 687.0, 139.0], [-130.0, 57.0, 32.0], [20.0, 3.0, -13.0], [17.0, -20.0, -19.0], [2.0, -50.0, 1.0], [16.0, 14.0, 22.0], [1.0, 2.0, -12.0], [-10.0, -8.0, -8.0], [10.0, 28.0, 12.0], [-12.0, 21.0, 10.0], [-25.0, -5.0, 16.0], [15.0, 11.0, -5.0], [-1.0, -3.0, -4.0], [2604.0, -739.0, -154.0], [-82.0, 9.0, -14.0], [-79.0, 20.0, 23.0], [2.0, 19.0, 8.0], [-5.0, 6.0, -4.0], [-1.0, -7.0, -8.0], [-10.0, 1.0, -2.0], [6.0, -17.0, -8.0], [16.0, -28.0, -12.0]]}